Hydration of the carbonyl group with O by substituent (computed, isolated molecules, 298.15 K, machine-learned potential, ±0.5 kcal/mol):

substituent	molecule	product	reaction enthalpy (kcal/mol)
H	CC(C)(C)CCC=O	CC(C)(C)CCC(O)O	-6.9
bromo	CC(C)(C)CC(Br)C=O	CC(C)(C)CC(Br)C(O)O	-8.3
chloro	CC(C)(C)CC(Cl)C=O	CC(C)(C)CC(Cl)C(O)O	-9.2
phenoxy	CC(C)(C)CC(C=O)Oc1ccccc1	CC(C)(C)CC(Oc1ccccc1)C(O)O	-8.8
aminomethyl	CC(C)(C)CC(C=O)CN	CC(C)(C)CC(CN)C(O)O	-9.4